**Electron affinities of radicals (computed, gas phase, 298.15 K, from a machine-learned potential, ±0.5 kcal/mol)**

radical: anion, electron affinity (kcal/mol)
CO[CH]C(=O)N(C)CC(C)C: CO[CH-]C(=O)N(C)CC(C)C, 29.1
CO[CH]C(=O)N(C)CC1CC1: CO[CH-]C(=O)N(C)CC1CC1, 30.2
CO[CH]C(=O)N(C)CC(F)(F)F: CO[CH-]C(=O)N(C)CC(F)(F)F, 36.0
CO[CH]C(=O)N(C)CC(N)=O: CO[CH-]C(=O)N(C)CC(N)=O, 40.7
COCC(=O)N(C)[CH]C(N)=O: COCC(=O)N(C)[CH-]C(N)=O, 48.8
COCC(=O)N(C)CC([NH])=O: COCC(=O)N(C)CC([NH-])=O, 76.4